**Computed enthalpies of isomers (isolated molecules, 298.15 K)**

C10H16O2 (±0.5 kcal/mol):

isomer	enthalpy above the lowest of these (kcal/mol)
COC(=O)C1=CCC[C@H]1C(C)C	0.0
CC(=O)CC(=O)/C=C/C(C)(C)C	6.2
C=CC[C@H](C)OC(=O)CC(=C)C	14.1
C=C/C=C(\C(=O)CO)C(C)(C)C	24.4
OCC[C@@H]1C=C[C@H](CCO)C=C1	26.6
C1O[C@H]1[C@@H]1CC[C@@H]([C@H]2CO2)CC1	49.3
C=CO[C@H](/C=C/C1CCC1)CO	55.0
C=C[C@H](O/C=C\[C@@H]1CO1)C(C)C	61.0

C6H11NO3S (±0.2 kcal/mol):

isomer	enthalpy above the lowest of these (kcal/mol)
CC(=O)C/C=N/CS(C)(=O)=O	0.0
CC(=O)C/C=N\CS(C)(=O)=O	1.7